Calculated reaction energies (isolated molecules, 298.15 K, from a machine-learned potential, ±0.6 kcal/mol)

| reaction | ΔH (kcal/mol) | ΔG (kcal/mol) | log10 K |
| --- | --- | --- | --- |
| O=Cc1nnno1 + hydroxylamine, NO → ON=Cc1nnno1 + water, O | -17.9 | -16.3 | 12.0 |